# Conformers of CC[C@]1(Br)[C@H](CN)CC[C@@H](C(=O)O)[C@H]1C (calculated, isolated molecules, atoms numbered as in the SMILES, hydrogens last, ±0.1 kcal/mol)

conformer,shape,energy above the lowest (kcal/mol)
1,C1-C2-C3-Br4 -70°; C3-C5-C6-N7 71°; C5-C6-N7-H24 55°; C9-C10-C11-O12 6°; C10-C11-O13-H31 -180°; C2 on C3 axial; Br4 on C3 equatorial; C6 on C5 equatorial; C11 on C10 equatorial; C15 on C14 axial,0.00
2,C1-C2-C3-Br4 -70°; C3-C5-C6-N7 -78°; C5-C6-N7-H24 165°; C9-C10-C11-O12 176°; C10-C11-O13-H31 -179°; C2 on C3 axial; Br4 on C3 equatorial; C6 on C5 equatorial; C11 on C10 equatorial; C15 on C14 axial,0.41
3,C1-C2-C3-Br4 40°; C3-C5-C6-N7 166°; C5-C6-N7-H24 -162°; C9-C10-C11-O12 5°; C10-C11-O13-H31 -180°; C2 on C3 axial; Br4 on C3 equatorial; C6 on C5 equatorial; C11 on C10 equatorial; C15 on C14 axial,1.39
4,C1-C2-C3-Br4 68°; C3-C5-C6-N7 174°; C5-C6-N7-H24 63°; C9-C10-C11-O12 -172°; C10-C11-O13-H31 -179°; C2 on C3 equatorial; Br4 on C3 axial; C6 on C5 axial; C11 on C10 axial; C15 on C14 equatorial,1.49
5,C1-C2-C3-Br4 69°; C3-C5-C6-N7 171°; C5-C6-N7-H24 176°; C9-C10-C11-O12 -172°; C10-C11-O13-H31 -178°; C2 on C3 equatorial; Br4 on C3 axial; C6 on C5 axial; C11 on C10 axial; C15 on C14 equatorial,1.49